Geometry and vibrations (calculated, isolated molecules, Å, at the energy minimum)

C[C@H](CC(C)(C)c1cncs1)c1ncncn1, C12H16N4S

Frequencies (harmonic, cm-1): 29, 52, 63, 76, 85, 163, 174, 199, 211, 240, 254, 268, 275, 307, 322, 337, 348, 359, 416, 460, 494, 552, 574, 602, 607, 638, 672, 702, 765, 799, 808, 836, 848, 881, 886, 915, 937, 961, 975, 1004, 1008, 1025, 1042, 1049, 1076, 1094, 1125, 1146, 1156, 1181, 1198, 1208, 1240, 1265, 1268, 1316, 1323, 1331, 1342, 1383, 1397, 1403, 1408, 1423, 1424, 1448, 1468, 1480, 1494, 1494, 1502, 1508, 1516, 1526, 1555, 1589, 1610, 3021, 3028, 3033, 3039, 3068, 3090, 3106, 3109, 3116, 3118, 3121, 3127, 3186, 3189, 3225, 3231
Zero-point energy: 170.0 kcal/mol
Entropy at 298.15 K (vibrations below 60 cm^-1 counted as 60): 528.4 J/(mol K)
Rotational constants (GHz): 0.559, 0.486, 0.344

33
C[C@H](CC(C)(C)c1cncs1)c1ncncn1 C12H16N4S
H 0.110 2.871 -1.188
C 0.663 1.436 0.319
C 1.755 2.327 0.924
C -0.930 -2.919 0.373
H -3.698 -1.771 -0.786
H 1.959 -0.230 -0.161
H -0.159 0.448 -2.250
S 0.912 -0.256 2.576
N -1.640 -0.308 2.782
N -0.027 -2.132 -0.199
C 1.342 0.495 -0.700
C -0.368 2.329 -0.370
C -0.550 -0.767 3.322
H 1.987 -0.419 -3.179
H 0.683 -1.594 -3.378
H 2.554 1.729 1.365
H 1.340 2.967 1.702
C 0.000 0.650 1.425
N -1.835 -1.013 -1.238
H 2.022 1.103 -1.304
C 0.439 -0.261 -1.678
H -2.129 0.952 1.154
H -0.535 -1.418 4.182
N -2.251 -2.848 0.209
H 2.192 2.957 0.149
H 1.881 -1.817 -2.098
C -0.532 -1.180 -0.992
C -2.634 -1.875 -0.611
C 1.300 -1.076 -2.645
C -1.327 0.497 1.713
H -1.198 1.758 -0.784
H -0.559 -3.693 1.033
H -0.769 3.058 0.333

C[C@H]1C[C@H]1/C=C\CF, C7H11F

Frequencies (harmonic, cm-1): 31, 46, 152, 182, 218, 250, 329, 397, 432, 545, 603, 749, 780, 838, 874, 913, 962, 991, 1002, 1032, 1036, 1061, 1083, 1108, 1146, 1195, 1204, 1243, 1269, 1296, 1349, 1402, 1407, 1436, 1473, 1498, 1502, 1515, 1519, 1712, 3042, 3062, 3111, 3121, 3125, 3138, 3156, 3159, 3178, 3190, 3232
Zero-point energy: 103.4 kcal/mol
Entropy at 298.15 K (vibrations below 60 cm^-1 counted as 60): 388.0 J/(mol K)
Rotational constants (GHz): 4.415, 0.886, 0.846

19
C[C@H]1C[C@H]1/C=C\CF C7H11F
H 1.036 1.028 -2.570
H -1.989 1.413 2.476
C -0.801 -0.094 1.527
C -1.268 1.329 1.663
H -2.345 -0.668 0.058
C -1.529 -1.060 0.649
H 0.646 -1.328 0.425
F 3.411 0.240 -1.631
C -0.137 -0.602 0.262
C 1.059 0.316 -1.754
H 2.359 -1.150 -2.612
H -1.757 1.682 0.757
H 2.272 -1.213 -0.842
H -0.785 0.974 -1.086
C 2.265 -0.553 -1.705
C 0.029 0.283 -0.901
H -0.436 1.999 1.878
H -0.382 -0.514 2.432
H -1.650 -2.082 0.973